Computed electron affinities of radicals (isolated molecules, 298.15 K, ±0.5 kcal/mol)

| radical | anion | electron affinity (kcal/mol) |
| --- | --- | --- |
| [O]Cc1ncccn1 | [O-]Cc1ncccn1 | 47.2 |